Computed reaction energies (gas phase, 298.15 K, ±0.8 kcal/mol)

reaction: ΔH (kcal/mol)
CC(=O)Oc1ccnc(C(C)=O)c1 + O[N+](=O)[O-] ⇌ CC(=O)Oc1ccnc(C(C)=O)c1[N+](=O)[O-] + O: -19.2
CC(=O)Oc1ccnc(C(C)=O)c1 + CN ⇌ CN=C(C)c1cc(OC(C)=O)ccn1 + O: -1.4
CC(=O)Oc1ccnc(C(C)=O)c1 + NO ⇌ CC(=O)Oc1ccnc(C(C)=NO)c1 + O: -11.0
CC(=O)Oc1ccnc(C(C)=O)c1 + O[N+](=O)[O-] ⇌ CC(=O)Oc1cc(C(C)=O)ncc1[N+](=O)[O-] + O: -24.0
C=Cc1cccc(O)c1C(F)(F)F + Cl ⇌ CC(Cl)c1cccc(O)c1C(F)(F)F: -13.6
C=Cc1cccc(O)c1C(F)(F)F + Br ⇌ CC(Br)c1cccc(O)c1C(F)(F)F: -15.7
C=Cc1cccc(O)c1C(F)(F)F + C=CC=C ⇌ Oc1cccc(C2CC=CCC2)c1C(F)(F)F: -37.7
C=Cc1cccc(O)c1C(F)(F)F + Cl ⇌ Oc1cccc(CCCl)c1C(F)(F)F: -13.4
N#CN1CCOC(C(F)(F)F)C1 + O ⇌ NC(=O)N1CCOC(C(F)(F)F)C1: -30.8
N#CN1CCOC(C(F)(F)F)C1 + C ⇌ CC1CN(C#N)CCO1 + FC(F)F: 2.3
N#CN1CCOC(C(F)(F)F)C1 + ClCl ⇌ N#CN1CC(Cl)OC(C(F)(F)F)C1 + Cl: -30.2
N#CN1CCOC(C(F)(F)F)C1 + ClCl ⇌ N#CN1CCOC(Cl)(C(F)(F)F)C1 + Cl: -28.1